Enthalpies of homolysis, computed (isolated molecules, 298.15 K, some bonds left out, ±2 kJ/mol)

CC(=O)CC(=O)Cl

bond  radicals formed                          enthalpy of homolysis (kJ/mol)
C-C   methyl radical, [CH3] + O=[C]CC(=O)Cl    359.4
C-C   acetyl radical, C[C]=O + [CH2]C(=O)Cl    319.3
C-C   [CH2]C(C)=O + O=[C]Cl                    327.4
C-Cl  CC(=O)C[C]=O + chlorine atom, [Cl]       347.3
C-H   [CH2]C(=O)CC(=O)Cl + hydrogen atom, [H]  402.3
C-H   CC(=O)[CH]C(=O)Cl + hydrogen atom, [H]   384.8

CC(=O)CC(=O)N(C)C

bond  radicals formed                             enthalpy of homolysis (kJ/mol)
C-C   methyl radical, [CH3] + CN(C)C(=O)C[C]=O    359.9
C-C   acetyl radical, C[C]=O + [CH2]C(=O)N(C)C    338.4
C-C   [CH2]C(C)=O + CN(C)[C]=O                    333.3
C-N   CC(=O)C[C]=O + C[N]C                        385.8
C-N   C[N]C(=O)CC(C)=O + methyl radical, [CH3]    377.2
C-H   [CH2]C(=O)CC(=O)N(C)C + hydrogen atom, [H]  401.8
C-H   CC(=O)[CH]C(=O)N(C)C + hydrogen atom, [H]   392.3
C-H   [CH2]N(C)C(=O)CC(C)=O + hydrogen atom, [H]  390.3

CC(=O)CC(=O)[N+](=O)[O-]

bond  radicals formed                                    enthalpy of homolysis (kJ/mol)
C-C   methyl radical, [CH3] + O=[C]CC(=O)[N+](=O)[O-]    365.7
C-C   acetyl radical, C[C]=O + [CH2]C(=O)[N+](=O)[O-]    318.9
C-H   [CH2]C(=O)CC(=O)[N+](=O)[O-] + hydrogen atom, [H]  405.0
C-H   CC(=O)[CH]C(=O)[N+](=O)[O-] + hydrogen atom, [H]   390.4
C-N   CC(=O)C[C]=O + O=[N+][O-]                          214.2

CC(C)C(=O)CC=O

bond  radicals formed                           enthalpy of homolysis (kJ/mol)
C-C   methyl radical, [CH3] + C[CH]C(=O)CC=O    334.0
C-C   isopropyl radical, C[CH]C + O=[C]CC=O     347.7
C-C   CC(C)[C]=O + [CH2]C=O                     314.9
C-C   [CH2]C(=O)C(C)C + formyl radical, [CH]=O  320.7
C-H   [CH2]C(C)C(=O)CC=O + hydrogen atom, [H]   426.1
C-H   C[C](C)C(=O)CC=O + hydrogen atom, [H]     366.6
C-H   CC(C)C(=O)[CH]C=O + hydrogen atom, [H]    376.2
C-H   CC(C)C(=O)C[C]=O + hydrogen atom, [H]     375.5

CCC(=O)CC(N)=O

bond  radicals formed                            enthalpy of homolysis (kJ/mol)
C-C   methyl radical, [CH3] + [CH2]C(=O)CC(N)=O  354.1
C-C   ethyl radical, [CH2]C + NC(=O)C[C]=O       358.2
C-C   CC[C]=O + [CH2]C(N)=O                      341.4
C-C   [CH2]C(=O)CC + N[C]=O                      346.3
C-N   CCC(=O)C[C]=O + amino radical, [NH2]       423.6
C-H   [CH2]CC(=O)CC(N)=O + hydrogen atom, [H]    426.1
C-H   C[CH]C(=O)CC(N)=O + hydrogen atom, [H]     380.2
C-H   CCC(=O)[CH]C(N)=O + hydrogen atom, [H]     381.8
N-H   CCC(=O)CC([NH])=O + hydrogen atom, [H]     478.0

CN(C)C(=O)CC(N)=O

bond  radicals formed                             enthalpy of homolysis (kJ/mol)
C-N   methyl radical, [CH3] + C[N]C(=O)CC(N)=O    375.7
C-N   C[N]C + NC(=O)C[C]=O                        389.1
C-C   CN(C)[C]=O + [CH2]C(N)=O                    350.3
C-C   [CH2]C(=O)N(C)C + N[C]=O                    361.1
C-N   CN(C)C(=O)C[C]=O + amino radical, [NH2]     425.9
C-H   [CH2]N(C)C(=O)CC(N)=O + hydrogen atom, [H]  387.8
C-H   CN(C)C(=O)[CH]C(N)=O + hydrogen atom, [H]   389.6
N-H   CN(C)C(=O)CC([NH])=O + hydrogen atom, [H]   478.8

COC(=O)CC(=O)S

bond  radicals formed                          enthalpy of homolysis (kJ/mol)
C-O   methyl radical, [CH3] + [O]C(=O)CC(=O)S  375.3
C-O   methoxy radical, C[O] + O=[C]CC(=O)S     421.1
C-C   CO[C]=O + [CH2]C(=O)S                    359.8
C-C   [CH2]C(=O)OC + O=[C]S                    312.6
C-S   COC(=O)C[C]=O + sulfanyl radical, [SH]   310.4
C-H   [CH2]OC(=O)CC(=O)S + hydrogen atom, [H]  418.6
C-H   COC(=O)[CH]C(=O)S + hydrogen atom, [H]   389.5
S-H   COC(=O)CC(=O)[S] + hydrogen atom, [H]    368.5

CP(C)C(=O)CC(=O)O

bond  radicals formed                             enthalpy of homolysis (kJ/mol)
C-P   methyl radical, [CH3] + C[P]C(=O)CC(=O)O    307.9
C-P   C[P]C + O=[C]CC(=O)O                        273.9
C-C   CP(C)[C]=O + [CH2]C(=O)O                    298.4
C-C   [CH2]C(=O)P(C)C + O=[C]O                    355.8
C-O   CP(C)C(=O)C[C]=O + hydroxyl radical, [OH]   459.5
C-H   [CH2]P(C)C(=O)CC(=O)O + hydrogen atom, [H]  407.7
C-H   CP(C)C(=O)[CH]C(=O)O + hydrogen atom, [H]   380.3
O-H   CP(C)C(=O)CC([O])=O + hydrogen atom, [H]    463.2